Geometry, calculated (gas phase, Å, at the energy minimum):

20
C8H7N3O2
H -0.069 -4.106 0.636
C -0.883 -2.185 1.151
O 1.018 1.644 -0.528
C 0.999 1.079 0.806
H 2.018 1.226 1.152
N -2.353 2.095 -1.401
H 0.237 2.352 -3.224
H -1.365 -0.121 1.539
N -1.779 2.323 -2.478
N 1.318 -2.629 0.295
O -1.270 1.761 -0.406
C -0.156 1.849 -1.101
C 0.634 -0.373 0.793
H 0.318 1.654 1.429
H -1.841 -2.577 1.457
C -0.616 -0.823 1.200
C -0.423 2.193 -2.396
C 1.559 -1.320 0.353
C 0.109 -3.040 0.690
H 2.544 -1.002 0.031
SMILES: c1cncc(COc2cnno2)c1

22
C9H8N4O
C 1.549 1.535 -1.181
C -0.366 -0.075 1.802
O 0.843 0.456 1.643
H -3.011 0.560 3.517
N -0.678 -1.179 1.132
N 1.235 1.972 -2.401
C 0.746 -0.669 -1.617
H 2.003 2.262 -0.517
H 0.429 1.458 -4.220
N -1.144 0.594 2.666
H 0.543 -1.682 -1.298
H 1.706 -1.231 0.789
H 2.689 0.246 0.921
H -3.691 -1.546 2.275
H -0.037 -0.901 -3.611
C 1.710 -0.151 0.664
C 1.327 0.233 -0.734
N -1.892 -1.703 1.315
C 0.677 1.088 -3.234
C -2.718 -1.097 2.149
C -2.337 0.064 2.831
C 0.418 -0.234 -2.893
SMILES: c1cncc(COc2nccnn2)c1

38
C15H21NS
H -0.800 -3.878 -0.265
C 0.257 0.862 3.430
N -0.324 1.878 4.076
H -1.888 -1.857 0.730
C 1.220 1.010 2.436
H -0.699 0.262 0.867
H -1.093 -3.215 -2.663
H -2.177 0.118 -0.888
C -1.088 -1.088 -2.317
H -1.877 -0.821 -3.028
H 1.062 -1.291 -2.454
H 2.327 2.469 1.311
C -0.582 1.221 -1.875
S 1.410 -0.285 -0.016
C -1.140 -0.037 -1.197
H -0.101 1.888 -1.160
H 0.273 -1.211 -4.019
C 1.013 3.373 2.757
C -0.408 -0.452 0.093
H 2.895 -0.155 1.778
H 1.283 4.392 2.524
C -1.329 -2.521 -1.853
C 0.251 -0.814 -3.005
H -0.065 -0.132 3.720
C -0.536 -2.874 -0.599
H -0.419 3.920 4.270
C 0.399 0.720 -2.966
H -1.403 1.770 -2.335
C 1.597 2.307 2.093
H 0.534 -2.880 -0.813
H 0.140 1.154 -3.931
H 1.494 -1.104 2.253
H 1.423 1.013 -2.744
H -2.394 -2.645 -1.635
C -0.815 -1.865 0.508
H -0.305 -2.152 1.429
C 1.806 -0.188 1.752
C 0.059 3.108 3.737
SMILES: c1cncc(CS[C@@H]2CCC[C@@H]3CCC[C@@H]32)c1

38
C15H21NS
H -0.317 4.311 -0.706
H -3.601 0.396 0.088
H 2.012 1.067 -2.173
C 1.438 1.524 -1.369
H -2.005 -1.490 -0.084
S 0.614 -1.603 -1.545
C 0.766 -2.778 0.961
C -2.225 1.945 -0.549
C -0.177 3.396 -1.281
C -0.159 -2.838 1.999
H -2.226 0.629 1.152
C -0.282 -0.306 -0.645
H 0.931 -3.826 -0.905
H -0.697 3.523 -2.233
C 0.340 -3.028 -0.455
C -0.724 2.160 -0.578
H -1.192 -3.091 1.784
C -1.790 -0.550 -0.595
C 2.398 -2.204 2.615
H 0.124 -0.276 0.371
H -0.705 -3.334 -0.487
H 1.945 3.569 -0.791
C -0.006 1.029 -1.315
H 1.639 3.393 -2.504
H -0.412 0.991 -2.334
H -2.727 2.749 -0.010
C 1.390 -2.288 3.573
H 2.826 -2.365 0.511
C -2.529 0.595 0.101
H 3.405 -1.946 2.909
H -2.608 1.955 -1.575
H 1.606 -2.094 4.615
C 1.314 3.062 -1.519
N 0.127 -2.599 3.283
H -0.355 2.157 0.456
H 1.936 1.267 -0.431
C 2.079 -2.447 1.289
H -2.152 -0.655 -1.622
SMILES: c1cncc(CS[C@@H]2CCC[C@@H]3CCC[C@H]32)c1

38
C15H21NS
C 2.051 2.238 2.234
H 1.250 -2.982 -2.527
C 0.561 0.283 2.318
C 1.318 2.098 0.901
H 0.311 3.995 0.801
H 1.953 2.377 0.056
H 1.942 0.063 0.691
H -0.522 0.362 2.413
C 1.264 1.337 3.205
H -1.222 -0.148 -2.955
H -0.313 -0.865 0.014
H 2.113 3.272 2.575
C 0.043 2.938 0.856
H -1.878 0.793 -1.059
H -0.322 2.730 -1.255
S 0.878 0.120 -1.785
C 1.004 0.595 0.876
H 0.828 -0.737 2.592
C -1.229 1.075 -0.228
C -0.697 -2.107 -2.273
C -0.849 2.548 -0.316
C -1.470 -4.497 -1.206
C -1.981 -2.361 -1.800
H -1.804 -5.433 -0.777
H -1.811 0.906 0.683
C -0.331 -0.760 -2.816
H 0.529 1.919 3.758
H 0.535 -5.180 -1.570
N -2.377 -3.524 -1.274
H 1.920 0.877 3.942
C -0.003 0.163 -0.190
H -1.752 3.161 -0.327
H 3.071 1.866 2.125
C 0.235 -3.140 -2.188
H -2.734 -1.581 -1.847
C -0.158 -4.355 -1.651
H -0.516 2.807 1.788
H 0.160 -0.851 -3.785
SMILES: c1cncc(CS[C@@H]2CCC[C@H]3CCC[C@H]32)c1

29
C14H11N3S
H 0.626 2.416 -1.808
C -1.405 -0.969 0.062
S 0.569 -1.067 2.586
H -1.585 3.335 -1.155
H -3.237 -0.482 -0.891
C -0.765 2.026 1.694
H 2.891 -2.195 1.310
C -1.796 -1.241 -2.315
C 0.881 -1.569 0.919
H 2.262 0.623 2.295
H 1.019 1.056 3.477
H 1.969 1.185 -0.096
C 2.114 -2.068 0.569
C -0.532 -1.726 -2.503
H -1.201 1.931 2.683
C -2.234 -0.862 -1.022
N -1.492 2.686 0.794
H -1.735 -0.680 1.049
C -0.978 2.802 -0.435
C 0.349 -1.841 -1.398
N 2.464 -2.430 -0.691
C 0.483 1.458 1.434
C 0.260 2.289 -0.800
C 1.190 0.656 2.478
N 1.601 -2.312 -1.659
H -0.166 -2.029 -3.473
C 1.004 1.607 0.153
C -0.085 -1.455 -0.106
H -2.471 -1.146 -3.154
SMILES: c1cncc(CSc2cnnc3ccccc23)c1